Calculated torsional energies (isolated molecules, the rest relaxed at each angle, atoms numbered as in the SMILES, hydrogens last, machine-learned potential, ±0.4 kJ/mol)

**C[C@@](N)(C#N)[N+](=O)[O-]**

C1-C2-N6-O7 angle (degrees): energy (kJ/mol)
-120: 4
-60: 1
0: 6
60: 4
120: 1
180: 6

**N[C@@H]1N[C@@H]1c1ccccc1**

N3-C4-C5-C6 angle (degrees): energy (kJ/mol)
-120: 9
-60: 6
0: 2
60: 8
120: 5
180: 2

**CC#C[C@@H]1CCC=C1c1ccc(C)cc1**

C7-C8-C9-C10 angle (degrees): energy (kJ/mol)
-120: 8
-60: 9
0: 1
60: 8
120: 9
180: 1